Bond dissociation enthalpy by substituent (computed, gas phase, 298.15 K, machine-learned potential, ±0.5 kcal/mol)

substituent: molecule; product; bond dissociation enthalpy (kcal/mol)
ethynyl: C#CCC(O)(OC)P(C)C; C#C[CH2] + CO[C](O)P(C)C; 71.9
formyl: COC(O)(CC=O)P(C)C; CO[C](O)P(C)C + [CH2]C=O; 75.7
cyclopropyl: COC(O)(CC1CC1)P(C)C; CO[C](O)P(C)C + [CH2]C1CC1; 80.2
phenoxy: COC(O)(COc1ccccc1)P(C)C; CO[C](O)P(C)C + [CH2]Oc1ccccc1; 80.8
hydroxy: COC(O)(CO)P(C)C; CO[C](O)P(C)C + [CH2]O; 81.3
H: COC(C)(O)P(C)C; CO[C](O)P(C)C + [CH3]; 83.6
2-oxopropyl: COC(O)(CCC(C)=O)P(C)C; CO[C](O)P(C)C + [CH2]CC(C)=O; 84.9

methoxy: COCCC(C)N=[N+]=[N-]; COCC[C](C)N=[N+]=[N-] + [H]; 89.9
ethyl: CCCCC(C)N=[N+]=[N-]; CCCC[C](C)N=[N+]=[N-] + [H]; 90.1
amino: CC(CCN)N=[N+]=[N-]; C[C](CCN)N=[N+]=[N-] + [H]; 90.5
cyano: CC(CCC#N)N=[N+]=[N-]; C[C](CCC#N)N=[N+]=[N-] + [H]; 90.5
H: CCC(C)N=[N+]=[N-]; CC[C](C)N=[N+]=[N-] + [H]; 90.5
carboxy: CC(CCC(=O)O)N=[N+]=[N-]; C[C](CCC(=O)O)N=[N+]=[N-] + [H]; 90.6
cyclopropyl: CC(CCC1CC1)N=[N+]=[N-]; C[C](CCC1CC1)N=[N+]=[N-] + [H]; 90.8
dimethylamino: CC(CCN(C)C)N=[N+]=[N-]; C[C](CCN(C)C)N=[N+]=[N-] + [H]; 91.0